Computed positions (Å) and forces (eV/Å, ±0.009), a distorted molecule. Atoms in the order of the SMILES, hydrogens last

CCC(=O)OCC(C)C

Energy above the relaxed shape: 7.60 eV

Positions:
C1 -1.70 -3.10 -1.44
C2 -1.93 -1.64 -0.90
C3 -0.61 -0.84 -1.16
O4 0.70 -1.31 -1.15
O5 -0.72 0.17 -0.70
C6 0.44 1.20 -0.58
C7 1.02 1.10 0.65
C8 2.35 1.94 0.82
C9 -0.03 1.47 2.07
H10 -1.27 -3.06 -2.29
H11 -2.66 -3.62 -1.58
H12 -1.03 -3.73 -0.74
H13 -2.59 -1.13 -1.67
H14 -2.23 -1.51 0.05
H15 1.06 0.99 -1.39
H16 0.13 2.27 -0.80
H17 1.31 0.04 1.15
H18 3.13 1.80 0.15
H19 1.84 3.00 0.72
H20 2.99 1.89 1.64
H21 -0.45 2.61 1.81
H22 0.66 1.35 2.93
H23 -0.59 0.73 2.09

Forces:
C1 -3.10 -0.57 7.56
C2 2.20 -1.56 -7.40
C3 8.15 -16.76 -1.55
O4 -5.39 0.12 -2.05
O5 -2.66 19.48 5.86
C6 -2.99 0.31 -3.59
C7 3.44 -2.76 10.54
C8 -4.23 2.52 -1.35
C9 7.25 8.52 -3.44
H10 3.22 0.44 -6.11
H11 0.35 0.10 0.32
H12 -1.06 1.04 -0.95
H13 -0.02 -0.59 1.27
H14 -0.92 0.44 3.14
H15 1.27 -0.93 -1.26
H16 -0.97 -1.23 0.43
H17 -0.75 1.71 -2.39
H18 0.52 -0.26 -2.51
H19 1.94 -1.19 0.23
H20 -0.32 -0.35 2.62
H21 0.74 -3.19 1.30
H22 -0.49 0.91 -0.67
H23 -6.19 -6.20 0.02